## Tautomers (calculated, isolated molecules, 298.15 K, from a machine-learned potential, ±1.5 kJ/mol)

| tautomer A | tautomer B | ΔH (A to B) (kJ/mol) | ΔG (A to B) (kJ/mol) |
| --- | --- | --- | --- |
| C=CCNC(N)=S | C=CCN=C(N)S | 46.1 | 45.9 |
| C=CCNC(N)=S | C=CCNC(=N)S | 48.5 | 45.3 |
| C=CNC(=S)NC1CCC1 | C=CNC(S)=NC1CCC1 | 44.6 | 43.1 |
| C=CNC(=S)NC1CCC1 | CC=NC(=S)NC1CCC1 | -11.4 | -12.1 |
| C=CNC(=S)NC1CCC1 | CC=NC(S)=NC1CCC1 | 36.8 | 35.2 |
| C=CNC(=S)NC1CCC1 | C=CN=C(S)NC1CCC1 | 41.5 | 40.3 |
| C=CNC(=S)NCF | CC=NC(=S)NCF | -2.7 | -4.4 |
| C=CNC(=S)NCF | C=CNC(S)=NCF | 45.5 | 45.0 |
| C=CNC(=S)NCF | CC=NC(S)=NCF | 43.2 | 39.5 |
| C=CNC(=S)NCF | C=CN=C(S)NCF | 46.5 | 44.4 |